Calculated reaction enthalpies from bond strengths (isolated molecules, 298.15 K, bond dissociation enthalpies in kJ/mol, machine-learned potential, ±2 kJ/mol):

NC1NCCCC1Cl + BrBr → NC1NCC(Br)CC1Cl + Br: ΔH -55.1 kJ/mol
  broken: C-H in NC1NCCCC1Cl 420.5, Br-Br in BrBr 192.5
  formed: C-Br in NC1NCC(Br)CC1Cl 303.4, H-Br in Br 364.7